Isomers (computed, gas phase, 298.15 K)

C5H6F3N3O3 (±3 kJ/mol):

| isomer | relative enthalpy (kJ/mol) |
| --- | --- |
| OCCc1nnc(NOC(F)(F)F)o1 | 0.0 |
| ON[C@H](CC(F)(F)F)Oc1nnco1 | 3.4 |
| OC[C@H](Cc1nnon1)OC(F)(F)F | 22.4 |

C11H12N4O2S (±1.2 kJ/mol):

| isomer | relative enthalpy (kJ/mol) |
| --- | --- |
| O=C(Nc1csnn1)[C@H]1C[C@@H]1OCc1ccc[nH]1 | 0.0 |
| O=C(Nc1csnn1)[C@H]1C[C@H]1OCc1ccc[nH]1 | 3.8 |

C11H16O4S (±1.1 kJ/mol):

| isomer | relative enthalpy (kJ/mol) |
| --- | --- |
| O=C(O)[C@]12CC[C@H]3OCCC[C@@]31[C@@H](O)CS2 | 0.0 |
| O=C(O)[C@]12CC[C@H]3OCCC[C@@]31[C@H](O)CS2 | 0.6 |
| O=C(O)[C@]12CC[C@H]3OCCC[C@]31[C@H](O)CS2 | 38.9 |
| O=C(O)[C@]12CC[C@H]3OCCC[C@]31[C@@H](O)CS2 | 47.3 |

C9H11FN2O (±1 kJ/mol):

| isomer | relative enthalpy (kJ/mol) |
| --- | --- |
| CO/C(CF)=N/Cc1ccncc1 | 0.0 |
| CO/C(CF)=N\Cc1ccncc1 | 10.9 |

C7H12ClNO (±0.8 kJ/mol):

| isomer | relative enthalpy (kJ/mol) |
| --- | --- |
| CC(=O)N[C@H]1CCC[C@H]1Cl | 0.0 |
| CC(=O)N[C@H]1CCC[C@@H]1Cl | 5.6 |

C6H14N2O2 (±0.8 kJ/mol):

| isomer | relative enthalpy (kJ/mol) |
| --- | --- |
| CO/C(CN)=N/CCCO | 0.0 |
| CO/C(CN)=N\CCCO | 8.9 |